Bonds broken and formed (computed, gas phase, 298.15 K, bond dissociation enthalpies in kJ/mol, from a machine-learned potential, ±2 kJ/mol)

O=C(COP(=O)(O)O)NCS + OO (hydrogen peroxide) -> O=C(O)COP(=O)(O)O + ONCS
Broken: C-N in O=C(COP(=O)(O)O)NCS 419.1, O-O in OO (hydrogen peroxide) 209.5
Formed: C-O in O=C(O)COP(=O)(O)O 466.8, N-O in ONCS 266.8
ΔH = 628.6 - 733.6 = -105.0 kJ/mol